# Calculated reaction enthalpies from bond strengths (isolated molecules, 298.15 K, bond dissociation enthalpies in kcal/mol, from a machine-learned potential, ±0.5 kcal/mol)

CS(=O)CCCO + chlorine (ClCl) → CS(=O)CCCl + OCCl
Broken: C-C in CS(=O)CCCO 88.9, Cl-Cl in chlorine (ClCl) 57.8
Formed: C-Cl in CS(=O)CCCl 82.2, C-Cl in OCCl 83.2
ΔH = 146.7 - 165.4 = -18.7 kcal/mol